Geometry (computed, gas phase, Å, at the energy minimum)

c1ccc2c(c1)N[C@H]1CCCC[C@H]21, C12H15N

Rotational constants (GHz): 1.993, 0.556, 0.448

28
c1ccc2c(c1)N[C@H]1CCCC[C@H]21
C 0.83 -1.92 -2.42
C 2.05 -1.49 -2.95
C 0.28 0.17 0.54
C 2.76 -0.44 -2.36
H -0.81 2.64 2.64
N -0.83 -1.55 -0.57
C 1.05 -0.23 -0.70
C 0.34 -1.28 -1.29
C 0.23 1.59 1.05
H 2.44 -1.97 -3.83
C 2.26 0.19 -1.22
H -2.67 1.01 2.90
H 1.22 1.96 1.32
H -2.60 1.68 1.28
C -2.01 -0.38 1.38
H 0.29 -2.73 -2.89
C -0.69 1.62 2.27
H -1.60 -1.89 -1.13
H -1.54 0.44 -0.53
H -3.01 -0.73 1.12
H 3.70 -0.13 -2.79
H 0.63 -0.48 1.36
C -2.08 1.03 1.98
H 2.81 1.00 -0.75
H -1.58 -1.09 2.10
H -0.22 1.04 3.07
H -0.15 2.25 0.27
C -1.12 -0.31 0.16

COc1cncc(/N=C/[C@H]2CC[C@H]3CCCCNC[C@@H]32)n1, C16H24N4O

Rotational constants (GHz): 0.605, 0.132, 0.125

45
COc1cncc(/N=C/[C@H]2CC[C@H]3CCCCNC[C@@H]32)n1
N 0.60 0.95 -2.13
C 0.01 1.01 1.35
H -0.13 2.30 3.66
H 4.79 0.53 -5.12
H 4.61 -3.38 -2.96
C 1.76 0.77 -2.92
C 3.91 0.62 -4.49
H 0.72 1.37 0.60
H -1.52 1.01 -0.79
H -2.66 0.38 1.37
H -3.09 -1.32 3.09
C -2.01 1.31 3.82
C -1.10 0.01 -0.70
C -2.06 -1.08 2.82
C 0.08 -0.09 -1.60
C -0.72 -0.20 0.78
H -2.28 -2.54 0.61
C 3.88 -2.60 -2.81
H -1.51 3.31 3.25
O 4.29 -1.53 -3.66
H 0.61 0.72 2.22
C -2.07 -0.55 1.40
H 3.87 -2.28 -1.77
H -1.51 -2.02 2.85
C -1.50 -0.13 3.89
H -2.98 -0.64 -1.58
N 3.22 1.75 -4.54
H -1.76 -0.56 4.87
N 2.46 -0.37 -2.87
H -0.06 -1.08 0.85
C 3.52 -0.43 -3.65
H -1.76 -1.89 -1.56
H 0.51 -1.08 -1.76
C -1.09 2.31 3.13
H 1.56 2.73 -3.76
H -3.00 1.34 3.35
H -0.56 2.96 1.29
N -0.90 2.10 1.70
C -2.18 -1.06 -0.99
H 2.88 -2.94 -3.08
H -3.75 -1.59 0.47
C 2.14 1.82 -3.74
H -0.41 -0.13 3.86
C -2.66 -1.53 0.40
H -2.15 1.68 4.84

COc1cncc(/N=C\[C@H]2CC[C@H]3CCCCNC[C@H]32)n1, C16H24N4O

Rotational constants (GHz): 0.502, 0.234, 0.177

45
COc1cncc(/N=C\[C@H]2CC[C@H]3CCCCNC[C@H]32)n1
H -2.01 -2.05 3.53
H 0.41 -0.33 -4.22
O -2.23 2.93 2.58
H 1.02 -3.60 1.18
H 0.37 1.20 0.89
H -1.16 3.13 0.81
C 1.42 -0.45 0.07
C 1.87 -1.28 -1.16
N -1.87 -1.39 0.93
N -2.20 -0.15 4.35
H 1.39 -3.41 -1.15
H -0.97 1.56 -2.91
N -0.36 0.89 -1.05
H -2.91 2.95 0.61
C 0.74 0.90 -0.09
C 0.63 -1.44 0.96
H 2.85 -0.92 -1.48
H -2.24 4.46 1.28
C -0.75 -1.77 0.46
C -0.11 1.68 -2.24
H 1.49 1.65 -0.37
H -0.81 -2.45 -0.39
H -0.02 2.75 -2.02
C 0.96 -1.31 -2.40
H 3.03 -3.09 -0.65
H 2.02 1.41 -2.32
C -2.13 3.39 1.23
H 1.29 1.89 -3.83
H -2.40 1.84 4.90
H 0.55 -1.05 1.97
C 1.53 -2.68 0.88
H -0.08 -1.33 -2.10
H 1.16 -2.26 -2.91
C 2.01 -2.72 -0.58
H 2.13 -0.38 -3.93
N -2.00 0.80 1.74
C -2.16 1.61 2.77
C -1.94 -0.51 2.02
C -2.05 -0.99 3.32
C 1.16 1.24 -2.96
H -1.22 1.16 -0.59
C -2.27 1.14 4.09
H 2.37 -2.54 1.57
C 1.17 -0.21 -3.44
H 2.33 -0.27 0.65